Computed enthalpies of homolysis (isolated molecules, 298.15 K, from a machine-learned potential, ±0.4 kcal/mol)

CCC1=CC(CC#N)C1:

| bond | radicals formed | enthalpy of homolysis (kcal/mol) |
| --- | --- | --- |
| C-C | methyl radical, [CH3] + [CH2]C1=CC(CC#N)C1 | 75.8 |
| C-C | ethyl radical, [CH2]C + N#CCC1C=[C]C1 | 104.2 |
| C-C | CCC1=C[CH]C1 + [CH2]C#N | 76.1 |
| C-C | [CH2]C1C=C(CC)C1 + [C]#N | 121.2 |
| C-H | [CH2]CC1=CC(CC#N)C1 + hydrogen atom, [H] | 101.7 |
| C-H | C[CH]C1=CC(CC#N)C1 + hydrogen atom, [H] | 84.7 |
| C-H | CCC1=[C]C(CC#N)C1 + hydrogen atom, [H] | 112.1 |
| C-H | CCC1=C[C](CC#N)C1 + hydrogen atom, [H] | 92.0 |
| C-H | CCC1=CC([CH]C#N)C1 + hydrogen atom, [H] | 92.6 |
| C-H | CCC1=CC(CC#N)[CH]1 + hydrogen atom, [H] | 92.0 |

CCC1=CCC1:

| bond | radicals formed | enthalpy of homolysis (kcal/mol) |
| --- | --- | --- |
| C-C | methyl radical, [CH3] + [CH2]C1=CCC1 | 74.6 |
| C-C | ethyl radical, [CH2]C + [C]1=CCC1 | 103.0 |
| C-H | [CH2]CC1=CCC1 + hydrogen atom, [H] | 101.7 |
| C-H | C[CH]C1=CCC1 + hydrogen atom, [H] | 84.1 |
| C-H | CCC1=[C]CC1 + hydrogen atom, [H] | 111.5 |
| C-H | CCC1=C[CH]C1 + hydrogen atom, [H] | 91.4 |
| C-H | CCC1=CC[CH]1 + hydrogen atom, [H] | 91.7 |